Tautomers (computed, gas phase, 298.15 K, ±0.4 to 1 kcal/mol)

| tautomer A | tautomer B | ΔH (A to B) (kcal/mol) | ΔG (A to B) (kcal/mol) |
| --- | --- | --- | --- |
| COCNc1ccc(C(=O)c2ccc3ncoc3c2)cn1 | COCN=c1ccc(C(=O)c2ccc3ncoc3c2)c[nH]1 | 11.6 | 12.0 |
| COCNc1ccc(C(=O)c2ccc3ncoc3c2)cn1 | COCN=C1C=CC(C(=O)c2ccc3ncoc3c2)C=N1 | 33.1 | 33.1 |
| COCNc1ccc(C(=O)c2ccc3ncoc3c2)cn1 | COCN=C1CC=C(C(=O)c2ccc3ncoc3c2)C=N1 | 30.5 | 30.5 |
| COCNc1ccc(C(=O)c2ccc3ncoc3c2)cn1 | COCN=C1C=CC(=C(O)c2ccc3ncoc3c2)C=N1 | 29.9 | 29.9 |
| COCOC(F)(Nc1cnn[nH]1)n1nnc(C#N)n1 | COCOC(F)(N=c1cn[nH][nH]1)n1nnc(C#N)n1 | 16.4 | 16.2 |
| COCOC(F)(Nc1cnn[nH]1)n1nnc(C#N)n1 | COCOC(F)(Nc1cn[nH]n1)n1nnc(C#N)n1 | -6.4 | -6.5 |
| COCOC(F)(Nc1cnn[nH]1)n1nnc(C#N)n1 | COCOC(F)(Nc1c[nH]nn1)n1nnc(C#N)n1 | -3.2 | -3.3 |
| COCOCc1snc(C#N)c1C=NO | COCOCc1snc(C#N)c1CN=O | 16.0 | 15.8 |
| COCP(C)N(C(C)=O)c1cc(C=O)nnn1 | C=C(O)N(c1cc(C=O)nnn1)P(C)COC | 13.2 | 14.1 |
| COCS(=O)(=O)c1cc(O)cc2c1NCC2Sc1cccnc1 | COCS(=O)(=O)C1=CC(=O)CC2=C1NCC2Sc1cccnc1 | 20.3 | 19.8 |
| COCc1cc(O)c2c(F)cncc2n1 | COCc1cc(=O)c2c(F)cncc2[nH]1 | 2.5 | 2.5 |
| COCc1cc(P(C)C)oc1NN | COCC1C=C(P(C)C)OC1=NN | -0.5 | -0.8 |
| COCc1cccnc1NO | COCc1ccc[nH]c1=NO | 3.7 | 3.1 |
| COCc1conc1O | COCc1co[nH]c1=O | 3.2 | 3.2 |
| COCc1nn[nH]c1N | COCc1n[nH]nc1N | -6.1 | -6.0 |
| COCc1nn[nH]c1N | COCc1n[nH][nH]c1=N | 20.2 | 20.4 |
| COCc1nn[nH]c1N | COCc1[nH]nnc1N | 0.0 | 0.0 |
| COCc1nn[nH]n1 | COCc1nnn[nH]1 | -0.9 | -1.2 |